Calculated isomers (isolated molecules, 298.15 K)

**C19H26O4S (±1.4 kJ/mol)**

isomer	relative enthalpy (kJ/mol)
CS(=O)(=O)c1cccc(O[C@H]2CCC[C@H](/C=C\[C@H]3CCOC3)C2)c1	8.5
CS(=O)(=O)c1cccc(O[C@H]2CCC[C@H](/C=C/[C@@H]3CCOC3)C2)c1	6.6
CS(=O)(=O)c1cccc(O[C@H]2CCC[C@H](/C=C/[C@H]3CCOC3)C2)c1	6.4
CS(=O)(=O)c1cccc(O[C@H]2CCC[C@H](/C=C\[C@@H]3CCOC3)C2)c1	0.0

**C15H20N4O (±1.3 kJ/mol)**

isomer	relative enthalpy (kJ/mol)
CC(=O)Nc1ccc([C@H](C#N)N[C@H]2CCCCN2)cc1	0.4
CC(=O)Nc1ccc([C@H](C#N)N[C@@H]2CCCCN2)cc1	0.0

**C10H11F3N2OS (±3 kJ/mol)**

isomer	relative enthalpy (kJ/mol)
FC(F)(F)Oc1ccsc1/C=C/[C@H]1CCNN1	240.5
O=C(C[C@]1(CC(F)F)C[C@@H]1F)Nc1nccs1	123.7
FC(F)(F)O[C@H]1CC[C@@H]2Sc3c[nH]nc3[C@@H]2C1	78.0
COCNC(=S)Nc1ccc(C(F)(F)F)cc1	71.0
FC(F)(F)O[C@]12CCCC[C@H]1c1nscc1N2	52.5
OCCNC(=S)Nc1ccc(C(F)(F)F)cc1	37.1
N[C@H](C(=O)NCS)c1ccc(C(F)(F)F)cc1	0.0
N[C@H](S)C(=O)NCc1ccc(C(F)(F)F)cc1	0.0

**C11H9F3N2 (±1.1 kJ/mol)**

isomer	relative enthalpy (kJ/mol)
N#CC[C@H]1N[C@H]1c1ccc(C(F)(F)F)cc1	12.0
N#CC[C@H]1N[C@@H]1c1ccc(C(F)(F)F)cc1	0.0

**C15H20N4O3S (±1.4 kJ/mol)**

isomer	relative enthalpy (kJ/mol)
CSCN(C)[C@]1(NC(=O)c2c[nH]c3cnccc23)OCC[C@@H]1O	5.1
CSCN(C)[C@]1(NC(=O)c2c[nH]c3cnccc23)OCC[C@H]1O	0.0

**C10H19NOS (±1 kJ/mol)**

isomer	relative enthalpy (kJ/mol)
CC(=O)[C@H]1CC[C@@](C)(CN)CSC1	5.0
CC(=O)[C@H]1CC[C@](C)(CN)CSC1	0.0

**C5H8F2O (±1.5 kJ/mol)**

isomer	relative enthalpy (kJ/mol)
CO[C@H]1C[C@@H]1C(F)F	105.9
CC[C@H]1O[C@@H]1C(F)F	75.4
O[C@H](/C=C/CF)CF	71.3
CO/C=C(\C)C(F)F	59.4
C/C(=C\C(F)F)CO	37.9
FC(F)[C@H]1CCCO1	0.0

**C12H19BN2O4 (±1.2 kJ/mol)**

isomer	relative enthalpy (kJ/mol)
N[C@]1(COc2ccccc2B(O)O)CC[C@H](NO)C1	7.3
N[C@]1(COc2ccccc2B(O)O)CC[C@@H](NO)C1	0.0